Enthalpies of isomers, calculated (gas phase, 298.15 K)

C9H15N (±0.2 kcal/mol):

isomer: enthalpy above the lowest of these (kcal/mol)
- CC/C=C\C=N/C1CCC1: 5.5
- CC/C=C/C=N\C1CCC1: 3.3
- CC/C=C\C=N\C1CCC1: 1.9
- CC/C=C/C=N/C1CCC1: 0.0

C8H14O2 (±0.2 kcal/mol):

- C=CCOC/C=C\COC: 1.3
- C=CCOC/C=C/COC: 0.0

C6H12O (±0.3 kcal/mol):

- C=C[C@@H](C)COC: 30.4
- C=C[C@@H](CC)CO: 20.0
- C=C(C)CCCO: 18.4
- C1CCCOCC1: 15.3
- hydroxymethylcyclopentane, OCC1CCCC1: 7.9
- CC(C)[C@@H](C)C=O: 6.9
- C[C@@H]1CC[C@@H](O)C1: 3.7
- CC(=O)CC(C)C: 0.0

C12H11N (±0.2 kcal/mol):

- C=C[C@@H]1C[C@@H]1c1ccc(C#N)cc1: 0.3
- C=C[C@@H]1C[C@H]1c1ccc(C#N)cc1: 0.0

C12H16O2 (±0.6 kcal/mol):

- C#CC/C=C/CO[C@@H](C=C)CC(C)=O: 72.4
- C=C[C@@H](C#CC)C[C@H](C=C)C(=O)OC: 53.4
- OO[C@@H]1CCC[C@@H]1Cc1ccccc1: 51.2
- C=C[C@@H](C#CC)C[C@@H](C=C)OC(C)=O: 48.9
- C=C[C@@H](OC/C=C/CC)c1ccco1: 48.7
- C#CC[C@@H](C=C)C[C@H](C=C)CC(=O)O: 46.7
- C=C[C@@H](CC(=O)O)C[C@H](C#CC)C=C: 42.8
- C=C[C@@H](CC)OC/C=C/c1ccco1: 41.7
- C=C[C@@H](CO)C[C@@H](C=C)c1ccco1: 40.1
- COC[C@@H]1C[C@H]1c1ccc(OC)cc1: 35.2
- c1coc([C@H]2CC[C@H]([C@@H]3CO3)CC2)c1: 28.4
- CC(=O)[C@H]1CC[C@H](c2ccco2)CC1: 0.0

C8H12N2O2 (±0.5 kcal/mol):

- CC(=O)O[C@@](N)(C#N)CC1CC1: 22.6
- N#C[C@@](O)(CC1CCC1)C(N)=O: 17.8
- N#C[C@@](N)(CC(=O)O)C1CCC1: 14.1
- CC(=O)CC(N)(C#N)CC(C)=O: 10.3
- C=CC[C@@](N)(C#N)CCC(=O)O: 9.1
- CC(=O)NC[C@@H](N)c1ccco1: 9.0
- C=C(/C=C\NC(C)=O)NC(C)=O: 3.9
- Nc1ccc([C@@](N)(O)CO)cc1: 0.0

C8H16N2O (±0.5 kcal/mol):

- C=CN1CCO[C@@H](N(C)C)C1: 55.1
- CC(C)(C)[C@@H]1CC(=O)N(N)C1: 22.3
- C=CCC[C@@H](CN)CC(N)=O: 18.8
- CC(=O)N[C@@H]1CCC[C@H](N)C1: 0.0

C7H7NO2S (±0.2 kcal/mol):

- NC(=O)[C@@H]1O[C@@H]1c1cccs1: 0.6
- NC(=O)[C@@H]1O[C@H]1c1cccs1: 0.0